**Geometry of COc1cccc([C@@H](C#N)O[C@]2(C)NOC[C@@]2(N)S(N)(=O)=O)c1, C13H18N4O5S (calculated, gas phase, Å, at the energy minimum)**

Rotational constants (GHz): 0.551, 0.129, 0.119

41
C13H18N4O5S
C -2.69 -1.72 -4.67
O -2.16 -0.42 -4.86
C -1.74 0.24 -3.75
C -1.23 1.52 -3.95
C -0.78 2.26 -2.88
C -0.82 1.75 -1.58
C -1.33 0.47 -1.39
C -1.33 -0.07 0.03
C -2.11 -1.32 0.14
N -2.70 -2.31 0.23
O 0.01 -0.30 0.42
C 0.34 0.04 1.77
C -0.34 -0.88 2.76
N -0.04 1.41 2.02
O 0.89 2.22 1.29
C 2.08 1.46 1.05
C 1.89 0.08 1.70
N 2.47 -1.06 1.04
S 2.70 0.13 3.32
N 2.44 -1.37 3.91
O 2.00 1.03 4.19
O 4.08 0.34 3.02
C -1.79 -0.29 -2.46
H -2.97 -2.07 -5.66
H -1.94 -2.39 -4.25
H -3.57 -1.70 -4.03
H -1.21 1.91 -4.96
H -0.39 3.26 -3.04
H -0.46 2.32 -0.74
H -1.78 0.67 0.69
H -0.02 -1.91 2.59
H -1.42 -0.82 2.64
H -0.09 -0.60 3.79
H 0.16 1.60 3.01
H 2.19 1.31 -0.02
H 2.94 2.00 1.45
H 1.92 -1.28 0.22
H 3.42 -0.85 0.75
H 3.10 -2.05 3.55
H 2.42 -1.34 4.92
H -2.18 -1.28 -2.28